**Enthalpies of isomers (computed, isolated molecules, 298.15 K)**

C9H10ClNO (±0.02 eV)

isomer	enthalpy above the lowest of these (eV)
Cc1cccc(C(=O)NCCl)c1	0.000
NCc1cccc(C(=O)CCl)c1	0.760

C10H14N2OS (±0.03 eV)

isomer	enthalpy above the lowest of these (eV)
O=C(Nc1ccsc1)[C@@H]1CCCCN1	0.000
C[C@@H]1CSC[C@H](Oc2cncnc2)C1	0.646
CSc1c(C=O)cc(N)cc1N(C)C	0.910
OCC[C@@H]1c2cn[nH]c2[C@H]2SCC[C@@H]12	1.029
C1C[C@@H]2Cc3nnsc3C[C@H]2CCO1	1.301

C9H13NO3 (±0.02 eV)

isomer	enthalpy above the lowest of these (eV)
CC(=O)N[C@@H]1CCC=C1CC(=O)O	0.000
C=CC[C@@H]1C(=O)NC(=O)[C@H]1COC	0.887
C#CCCC(=O)O[C@@H](C)CC(N)=O	1.478

C10H16N6O3 (±0.013 eV)

isomer	enthalpy above the lowest of these (eV)
N#Cc1cnoc1[C@@H](NO)O[C@@H]1CNCC[C@H]1NN	0.000
N#Cc1cnoc1[C@@H](NO)O[C@@H]1CNCC[C@@H]1NN	0.157
N#Cc1cnoc1[C@@H](NO)O[C@H]1CNCC[C@@H]1NN	0.271
N#Cc1cnoc1[C@@H](NO)O[C@H]1CNCC[C@H]1NN	0.273

C12H16O2 (±0.01 eV)

isomer	enthalpy above the lowest of these (eV)
COC/C=C(/C)c1ccc(OC)cc1	0.000
COC/C=C(\C)c1ccc(OC)cc1	0.039

C10H13BN6O6S (±0.04 eV)

isomer	enthalpy above the lowest of these (eV)
O=C(Oc1nn[nH]n1)C1(O[C@@H](B(O)O)c2csnn2)CCOCC1	0.000
O=S(=O)(c1nnnc2nnoc12)[C@@]1(CO)[C@H]2CC[C@H]2CN1B(O)O	2.061